Distorted molecules: calculated positions (Å) and forces (eV/Å, ±0.009); atoms in the order of the SMILES, hydrogens last

Fc1ccc(/C=C\c2cccc(C3CC3)c2)cc1

Energy above the relaxed shape: 0.46 eV

atom x y z Fx Fy Fz
F1 4.14 -2.05 0.78 1.71 0.00 -0.23
C2 2.86 -1.97 1.01 -2.25 -1.85 -0.29
C3 2.32 -0.81 1.48 0.49 1.66 0.34
C4 0.95 -0.69 1.70 0.34 -1.02 0.02
C5 0.09 -1.78 1.49 1.30 0.42 -0.24
C6 -1.33 -1.70 1.77 -0.88 -1.31 0.26
C7 -2.18 -0.72 1.44 0.00 1.06 0.27
C8 -1.83 0.55 0.73 0.34 -1.94 -0.83
C9 -2.42 1.74 1.13 -0.85 -0.21 1.19
C10 -2.16 2.89 0.47 0.69 1.89 -1.23
C11 -1.29 2.88 -0.64 -0.77 0.29 1.16
C12 -0.71 1.71 -1.06 0.13 -1.03 -0.37
C13 0.19 1.69 -2.21 0.50 1.69 -1.17
C14 0.24 0.52 -3.16 -0.27 0.61 -2.38
C15 1.37 0.78 -2.27 1.14 -0.75 0.92
C16 -1.01 0.51 -0.42 -1.16 1.25 1.77
C17 0.68 -2.96 1.03 -0.18 -1.55 -0.06
C18 2.06 -3.12 0.78 -0.42 2.43 0.61
H19 3.02 0.03 1.66 -0.73 -0.58 -0.09
H20 0.57 0.22 2.11 -0.27 0.61 0.13
H21 -1.77 -2.60 2.25 0.34 0.78 -0.31
H22 -3.20 -0.78 1.84 0.24 -0.05 -0.29
H23 -3.08 1.75 2.00 0.18 -0.11 -0.24
H24 -2.60 3.86 0.77 0.19 -0.70 -0.09
H25 -1.05 3.80 -1.14 0.03 0.39 -0.25
H26 0.38 2.70 -2.67 -0.34 -1.13 0.46
H27 0.40 0.76 -4.26 -0.30 -0.28 1.47
H28 -0.43 -0.29 -3.00 -0.17 -0.27 0.25
H29 1.52 0.09 -1.43 -0.08 0.31 -0.25
H30 2.28 1.15 -2.71 0.05 0.07 0.06
H31 -0.60 -0.42 -0.71 0.35 -0.67 -0.39
H32 0.06 -3.87 0.90 0.37 0.84 0.02
H33 2.49 -4.00 0.40 0.27 -0.82 -0.23

O=C(OC(F)(F)F)C1CC1

Energy above the relaxed shape: 1.56 eV

atom x y z Fx Fy Fz
O1 -0.03 0.21 -1.49 -0.06 0.08 0.21
C2 -0.22 0.25 -0.32 0.35 -0.38 -0.38
O3 -1.15 1.09 0.28 -1.21 0.27 -0.97
C4 -1.87 1.92 -0.54 -0.92 -0.83 -0.99
F5 -2.84 1.04 -1.66 2.93 2.76 3.50
F6 -1.10 2.76 -1.20 -1.05 -1.02 -0.21
F7 -2.68 2.62 0.25 0.00 -0.93 -1.18
C8 0.46 -0.55 0.72 -0.03 0.06 0.01
C9 1.91 -0.89 0.45 0.04 -0.01 0.01
C10 0.87 -1.94 0.31 0.00 -0.03 0.01
H11 0.14 -0.38 1.73 0.00 -0.01 0.02
H12 2.32 -0.48 -0.46 0.00 0.00 0.00
H13 2.56 -0.91 1.30 -0.01 0.01 -0.01
H14 0.60 -2.24 -0.69 -0.01 0.00 -0.01
H15 0.80 -2.71 1.07 0.00 0.02 -0.01